## Conformers (calculated, isolated molecules, atoms numbered as in the SMILES, hydrogens last, machine-learned potential, ±0.4 kJ/mol)

### c1ccc2c(c1)N[C@@H]1NCC[C@H]21

conformer: shape, relative energy (kJ/mol)
1: differs in other angles, 0.0
2: differs in other angles, 7.4
3: differs in other angles, 8.9
4: differs in other angles, 10.4

### CC(C)C#C[C@@]1([Si](C)(C)CSc2ccccc2)CCCO1

1: C5-C6-Si7-C8 164°; C6-Si7-C10-S11 64°; Si7-C10-S11-C12 -167°; C10-S11-C12-C13 173°, 0.0
2: C5-C6-Si7-C8 165°; C6-Si7-C10-S11 64°; Si7-C10-S11-C12 -169°; C10-S11-C12-C13 177°, 0.4
3: C5-C6-Si7-C8 -175°; C6-Si7-C10-S11 179°; Si7-C10-S11-C12 -175°; C10-S11-C12-C13 177°, 2.1
4: C5-C6-Si7-C8 64°; C6-Si7-C10-S11 -88°; Si7-C10-S11-C12 177°; C10-S11-C12-C13 -1°, 3.5
5: C5-C6-Si7-C8 70°; C6-Si7-C10-S11 -174°; Si7-C10-S11-C12 -176°; C10-S11-C12-C13 -1°, 4.7

### CC#CCSCOC(F)(F)F

1: C3-C4-S5-C6 -55°; C4-S5-C6-O7 -69°; S5-C6-O7-C8 167°; C6-O7-C8-F9 -62°, 0.0
2: C3-C4-S5-C6 -55°; C4-S5-C6-O7 -69°; S5-C6-O7-C8 168°; C6-O7-C8-F9 178°, 0.0
3: C3-C4-S5-C6 56°; C4-S5-C6-O7 69°; S5-C6-O7-C8 -170°; C6-O7-C8-F9 -58°, 0.1
4: C3-C4-S5-C6 -177°; C4-S5-C6-O7 -71°; S5-C6-O7-C8 170°; C6-O7-C8-F9 56°, 7.1
5: C3-C4-S5-C6 55°; C4-S5-C6-O7 -89°; S5-C6-O7-C8 165°; C6-O7-C8-F9 -62°, 7.9

### CC(C)[C@@H]1NCC[C@H]1[Si](C)(C)C

1: C1-C2-C4-N5 52°; C7-C8-Si9-C10 -180°, 0.0
2: C1-C2-C4-N5 -67°; C7-C8-Si9-C10 174°, 2.5
3: C1-C2-C4-N5 -175°; C7-C8-Si9-C10 -176°, 4.8
4: C1-C2-C4-N5 -70°; C7-C8-Si9-C10 59°, 6.1
5: C1-C2-C4-N5 -177°; C7-C8-Si9-C10 -172°, 6.3

### C(=C/c1cccs1)/Oc1ccccc1

1: C1-C2-C3-C4 180°; C2-C1-O8-C9 156°; C1-O8-C9-C10 155°, 0.0
2: C1-C2-C3-C4 2°; C2-C1-O8-C9 155°; C1-O8-C9-C10 -31°, 3.5

### C(=C\c1cccs1)/Oc1ccccc1

1: C1-C2-C3-C4 -179°; C2-C1-O8-C9 -153°; C1-O8-C9-C10 27°, 0.0
2: C1-C2-C3-C4 -179°; C2-C1-O8-C9 0°; C1-O8-C9-C10 92°, 3.3
3: C1-C2-C3-C4 26°; C2-C1-O8-C9 -150°; C1-O8-C9-C10 27°, 3.7
4: C1-C2-C3-C4 25°; C2-C1-O8-C9 1°; C1-O8-C9-C10 87°, 7.0